# Reaction enthalpies from bond strengths, calculated (isolated molecules, 298.15 K, bond dissociation enthalpies in kJ/mol, machine-learned potential, ±3 kJ/mol)

CC(=O)N1CCOC(Cc2ccccc2)C1 + C → CN1CCOC(Cc2ccccc2)C1 + CC=O: ΔH 110.2 kJ/mol
  broken: N-C in CC(=O)N1CCOC(Cc2ccccc2)C1 382.4, C-H in C 438.0
  formed: N-C in CN1CCOC(Cc2ccccc2)C1 337.3, C-H in CC=O 372.9

CC(=O)N1CCOC(N(C)C)C1 + Cl → CN(C)C1CN(Cl)CCO1 + CC=O: ΔH 193.6 kJ/mol
  broken: N-C in CC(=O)N1CCOC(N(C)C)C1 379.0, Cl-H in Cl 431.1
  formed: N-Cl in CN(C)C1CN(Cl)CCO1 243.6, C-H in CC=O 372.9